**Conformers, computed (gas phase, atoms numbered as in the SMILES, hydrogens last, from a machine-learned potential, ±0.1 kcal/mol)**

CO/C=C/C=C\C=C/c1ccccc1:

{"conformer": "1", "shape": "C1-O2-C3-C4 0°; C3-C4-C5-C6 179°; C5-C6-C7-C8 173°; C7-C8-C9-C10 144°", "relative_energy_kcal_per_mol": 0.00}
{"conformer": "2", "shape": "C1-O2-C3-C4 -3°; C3-C4-C5-C6 -173°; C5-C6-C7-C8 44°; C7-C8-C9-C10 -153°", "relative_energy_kcal_per_mol": 1.25}
{"conformer": "3", "shape": "C1-O2-C3-C4 174°; C3-C4-C5-C6 179°; C5-C6-C7-C8 172°; C7-C8-C9-C10 -38°", "relative_energy_kcal_per_mol": 1.99}
{"conformer": "4", "shape": "C1-O2-C3-C4 2°; C3-C4-C5-C6 37°; C5-C6-C7-C8 -167°; C7-C8-C9-C10 -148°", "relative_energy_kcal_per_mol": 2.66}

CC(=O)NCCCCC(N)=O:

{"conformer": "1", "shape": "C1-C2-N4-C5 176°; C2-N4-C5-C6 -83°; N4-C5-C6-C7 -58°; C5-C6-C7-C8 -65°; C6-C7-C8-C9 79°; hydrogen bond N4-H···O11 2.08 Å", "relative_energy_kcal_per_mol": 0.00}
{"conformer": "2", "shape": "C1-C2-N4-C5 178°; C2-N4-C5-C6 -88°; N4-C5-C6-C7 -59°; C5-C6-C7-C8 -64°; C6-C7-C8-C9 80°; hydrogen bond N4-H···O11 2.07 Å", "relative_energy_kcal_per_mol": 0.01}
{"conformer": "3", "shape": "C1-C2-N4-C5 176°; C2-N4-C5-C6 121°; N4-C5-C6-C7 -51°; C5-C6-C7-C8 -44°; C6-C7-C8-C9 -50°; hydrogen bond N10-H···O3 2.19 Å", "relative_energy_kcal_per_mol": 0.33}
{"conformer": "4", "shape": "C1-C2-N4-C5 -179°; C2-N4-C5-C6 176°; N4-C5-C6-C7 -66°; C5-C6-C7-C8 144°; C6-C7-C8-C9 -67°; hydrogen bond N4-H···O11 2.05 Å", "relative_energy_kcal_per_mol": 1.04}
{"conformer": "5", "shape": "C1-C2-N4-C5 -179°; C2-N4-C5-C6 78°; N4-C5-C6-C7 62°; C5-C6-C7-C8 178°; C6-C7-C8-C9 -69°", "relative_energy_kcal_per_mol": 3.26}

O=NCCB(O)O:

{"conformer": "1", "shape": "O1-N2-C3-C4 6°; N2-C3-C4-B5 -58°; C3-C4-B5-O6 -38°; C4-B5-O6-H12 -179°; C4-B5-O7-H13 -6°", "relative_energy_kcal_per_mol": 0.00}
{"conformer": "2", "shape": "O1-N2-C3-C4 -117°; N2-C3-C4-B5 -173°; C3-C4-B5-O6 6°; C4-B5-O6-H12 179°; C4-B5-O7-H13 1°", "relative_energy_kcal_per_mol": 1.47}
{"conformer": "3", "shape": "O1-N2-C3-C4 7°; N2-C3-C4-B5 -54°; C3-C4-B5-O6 145°; C4-B5-O6-H12 178°; C4-B5-O7-H13 4°", "relative_energy_kcal_per_mol": 1.91}

Cc1ccc(C[C@@H](C#N)[C@@H]2CO2)cc1:

{"conformer": "1", "shape": "C4-C5-C6-C7 84°; C5-C6-C7-C8 -65°; C6-C7-C10-C11 139°", "relative_energy_kcal_per_mol": 0.00}
{"conformer": "2", "shape": "C4-C5-C6-C7 -87°; C5-C6-C7-C8 67°; C6-C7-C10-C11 142°", "relative_energy_kcal_per_mol": 0.38}
{"conformer": "3", "shape": "C4-C5-C6-C7 81°; C5-C6-C7-C8 -67°; C6-C7-C10-C11 -101°", "relative_energy_kcal_per_mol": 0.87}
{"conformer": "4", "shape": "C4-C5-C6-C7 -97°; C5-C6-C7-C8 -67°; C6-C7-C10-C11 -99°", "relative_energy_kcal_per_mol": 0.89}
{"conformer": "5", "shape": "C4-C5-C6-C7 -76°; C5-C6-C7-C8 175°; C6-C7-C10-C11 -98°", "relative_energy_kcal_per_mol": 1.25}